Heats of reaction (calculated, isolated molecules, 298.15 K, ±2 kJ/mol):

reaction: type, ΔH (kJ/mol)
CC(C)(C)C(O)S ⇌ CC(C)(C)C(=O)S + [H][H] (hydrogen): loss of hydrogen from the alcohol, 39.5
CC(C)(C)C(O)S + ClCl (chlorine) ⇌ CC(C)(CCl)C(O)S + Cl (hydrogen chloride): chlorination of a saturated carbon, -120.7
CC(C)(C)C(O)S + ClCl (chlorine) ⇌ CC(C)(C)C(O)(S)Cl + Cl (hydrogen chloride): chlorination of a saturated carbon, -125.1
CC(C)(C)C(O)S + C (methane) ⇌ CC(C)C (isobutane) + CC(O)S: exchange of groups with methane, 17.6